Effects of one substituent (computed, gas phase, 298.15 K, ±0.5 kcal/mol)

Bond dissociation enthalpy

substituent: molecule | product | bond dissociation enthalpy (kcal/mol)
- cyano: CC(C)(Br)CC#N | [CH2]C(C)(Br)CC#N + [H] | 100.6
- formyl: CC(C)(Br)CC=O | [CH2]C(C)(Br)CC=O + [H] | 99.9
- cyclopropyl: CC(C)(Br)CC1CC1 | [CH2]C(C)(Br)CC1CC1 + [H] | 99.7
- fluoro: CC(C)(Br)CF | [CH2]C(C)(Br)CF + [H] | 100.4
- methylthio: CSCC(C)(C)Br | [CH2]C(C)(Br)CSC + [H] | 99.6

Oxime formation with NO

substituent: molecule | product | reaction enthalpy (kcal/mol)
- cyanomethyl: N#CCC(=O)CCl | N#CCC(CCl)=NO + O | -13.1
- methyl: CC(=O)CCl | CC(CCl)=NO + O | -12.3
- 2-thienyl: O=C(CCl)c1cccs1 | ON=C(CCl)c1cccs1 + O | -11.6
- cyano: N#CC(=O)CCl | N#CC(CCl)=NO + O | -16.2
- carboxy: O=C(O)C(=O)CCl | O=C(O)C(CCl)=NO + O | -14.1